Calculated reaction enthalpies from bond strengths (gas phase, 298.15 K, bond dissociation enthalpies in kcal/mol, from a machine-learned potential, ±0.6 kcal/mol)

CC1CC(=O)N(c2ccccc2)C1 + Cl (hydrogen chloride) -> CC1CC(=O)N(c2ccc(Cl)cc2)C1 + [H][H] (hydrogen); broken C-H in CC1CC(=O)N(c2ccccc2)C1 113.4, Cl-H in Cl (hydrogen chloride) 103.0; formed C-Cl in CC1CC(=O)N(c2ccc(Cl)cc2)C1 97.5, H-H in [H][H] (hydrogen) 104.1; ΔH 216.4 - 201.6 = 14.8 kcal/mol

c1ccc(Oc2cnc[nH]2)cc1 + CCl (chloromethane) -> COc1cnc[nH]1 + Clc1ccccc1 (chlorobenzene); broken O-C in c1ccc(Oc2cnc[nH]2)cc1 64.2, C-Cl in CCl (chloromethane) 83.6; formed O-C in COc1cnc[nH]1 49.0, C-Cl in Clc1ccccc1 (chlorobenzene) 96.9; ΔH 147.8 - 145.9 = 1.9 kcal/mol